(AlP)5 clusters (machine-learned potential, ±0.05 eV), computed:

| isomer | shape | neighbours per atom | relative energy (eV) |
| --- | --- | --- | --- |
| A | round | 2.8 | 0.0 |
| B | compact | 3.2 | 0.1 |
| C | compact | 3.2 | 0.6 |
| D | round | 2.8 | 0.8 |
| E | round | 3.6 | 0.9 |
| F | compact | 3.4 | 1.2 |

Isomer A (Å):
10
Al5P5
P      -2.299     -0.808     -1.885
P      -2.105     -1.914      1.578
P      -2.308      1.821      1.555
Al     -2.831     -0.103      0.245
P       0.987      0.409      0.690
Al     -0.874     -0.024      2.007
Al     -0.646      1.971     -0.033
Al     -0.864     -1.870     -0.379
P       1.327     -1.129     -0.890
Al     -0.246      0.352     -1.898

Neighbours:
Al: 3 with 3 P, 2 with 2 P
P: 3 with 3 Al, 2 with 2 Al and 1 P

Isomer B (Å):
P -1.255 -0.946 -1.413
Al -0.442 -0.963 2.491
P -1.261 -3.012 1.808
P 1.489 -0.489 1.229
P -1.873 0.866 2.026
Al -2.633 1.143 -0.529
Al -0.261 0.607 0.184
Al -2.492 -1.466 0.572
Al 0.118 -2.105 0.145
P -3.887 0.218 1.276

Neighbours:
Al: 5 with 3 P
P: 2 with 3 Al, 1 with 4 Al, 1 with 3 Al and 1 P, 1 with 2 Al and 1 P

Isomer C (Å):
P -0.215 2.386 1.367
Al 2.083 -0.244 -1.829
Al -0.601 -0.576 -1.372
P 0.861 -2.341 -1.340
Al 1.364 -1.254 0.618
Al -0.255 1.958 -0.850
P -0.654 0.115 0.982
P 3.305 0.013 0.171
P 0.349 1.036 -2.818
Al 1.752 1.213 1.329

Neighbours:
Al: 5 with 3 P
P: 3 with 3 Al, 1 with 2 Al and 1 P, 1 with 4 Al and 1 P


(CaC2)5 clusters (±0.5 kcal/mol):

| isomer | shape | neighbours per atom | relative energy (kcal/mol) |
| --- | --- | --- | --- |
| A | compact | 4.1 | 0 |
| B | compact | 4.0 | 21 |
| C | long | 4.0 | 22 |
| D | long | 4.0 | 24 |
| E | compact | 3.9 | 24 |
| F | compact | 4.0 | 29 |

Isomer A (Å):
C -0.784 1.312 0.858
C -1.569 -2.331 -1.092
Ca 1.869 1.129 0.808
Ca 0.348 -0.955 -1.732
C -0.539 0.883 -0.298
C 2.598 -0.465 -0.905
C 2.239 -1.283 -0.017
C -0.791 -2.639 -0.151
Ca -0.726 0.940 3.324
Ca -2.402 -0.785 0.618
C 1.593 -0.138 3.030
C 1.714 1.095 3.255
C -2.454 -0.772 3.070
C -1.438 -1.497 2.897
Ca 0.749 -2.204 1.820

Neighbours:
C: 6 with 1 C and 3 Ca, 4 with 1 C and 2 Ca
Ca: 2 with 6 C, 2 with 5 C, 1 with 4 C

Isomer B (Å):
C -0.223 2.960 1.381
C -2.049 0.226 2.265
C 1.216 -0.641 1.203
C -0.624 3.555 0.348
Ca 0.482 1.956 -1.112
C 1.307 0.147 0.227
C -2.652 -2.995 -0.242
C -3.816 -3.435 -0.443
C -3.173 -0.054 1.779
C -1.651 0.820 -1.463
C -2.823 0.398 -1.301
Ca -1.019 -1.327 0.190
Ca -4.382 -1.233 -0.126
Ca -2.597 2.084 0.566
Ca 0.252 0.956 2.674

Neighbours:
C: 6 with 1 C and 3 Ca, 3 with 1 C and 2 Ca, 1 with 1 C and 1 Ca
Ca: 3 with 4 C, 1 with 7 C, 1 with 6 C

Isomer C (Å):
atom,x,y,z
C,0.211,1.835,1.306
C,0.161,-1.140,-1.874
Ca,2.338,0.532,1.583
Ca,1.574,0.960,-2.014
C,0.538,1.730,0.097
C,3.978,-0.571,0.102
C,3.478,0.241,-0.718
C,1.181,-1.469,-2.534
Ca,-1.029,0.760,3.277
Ca,-1.038,-0.530,0.218
C,0.595,-1.052,2.446
C,1.049,-1.714,1.478
C,-3.236,0.295,2.882
C,-2.789,-0.099,1.772
Ca,2.349,-2.261,-0.568

Neighbours:
C: 6 with 1 C and 3 Ca, 3 with 1 C and 2 Ca, 1 with 1 C and 1 Ca
Ca: 2 with 6 C, 2 with 4 C, 1 with 5 C


(LiBr)6 clusters (±0.05 eV):

{"isomer": "A", "shape": "compact", "neighbours per atom": "3.0", "relative energy (eV)": "0.0"}
{"isomer": "B", "shape": "compact", "neighbours per atom": "3.3", "relative energy (eV)": "0.1"}
{"isomer": "C", "shape": "compact", "neighbours per atom": "3.0", "relative energy (eV)": "0.1"}
{"isomer": "D", "shape": "round", "neighbours per atom": "3.0", "relative energy (eV)": "0.6"}
{"isomer": "E", "shape": "long", "neighbours per atom": "3.0", "relative energy (eV)": "0.6"}

Isomer A (Å):
Br 1.050 -2.205 0.518
Li -0.835 -1.046 1.524
Br -2.222 1.970 -1.942
Br 1.607 1.592 -1.613
Li -0.347 2.279 -0.339
Li 1.640 -0.830 -1.398
Li -0.821 -2.524 -1.091
Li -0.339 0.808 -2.951
Li -2.810 0.595 -0.025
Br -2.775 -1.829 0.181
Br -1.217 1.346 1.732
Br 0.050 -1.584 -3.158

Neighbours:
Br: 6 with 3 Li
Li: 6 with 3 Br

Isomer B (Å):
atom,x,y,z
Br,0.214,-2.095,-0.080
Li,1.160,0.157,-0.083
Li,-0.840,1.872,1.070
Br,-3.542,-2.491,-0.716
Br,-0.493,1.464,-1.309
Li,-1.886,-0.570,-0.716
Br,-2.733,0.434,1.619
Li,-0.631,-1.093,2.257
Br,1.021,0.831,2.257
Li,-3.684,-1.814,1.622
Li,-1.683,-3.530,0.473
Br,-2.032,-3.123,2.852

Neighbours:
Br: 4 with 3 Li, 2 with 4 Li
Li: 4 with 3 Br, 2 with 4 Br

Isomer C (Å):
Br (2.93, 1.28, -2.24); Li (1.58, -0.74, -2.43); Li (3.68, -0.24, -0.45); Li (0.64, -1.56, 0.38); Br (-0.45, 2.76, 0.95); Br (-0.63, -0.41, -1.50); Li (0.56, 1.13, 2.49); Br (2.77, 0.79, 1.55); Br (2.60, -2.38, -0.90); Li (-1.52, 0.62, 0.51); Li (1.52, 1.96, -0.33); Br (-0.78, -0.89, 2.30)

Neighbours:
Br: 6 with 3 Li
Li: 6 with 3 Br